Conformers of C=Cc1c(CCc2ccsc2)cc2c(c1NC)CC[C@H]([N+](=O)[O-])C2 (calculated, gas phase, atoms numbered as in the SMILES, hydrogens last, ±0.1 kcal/mol)

conformer: shape | energy above the lowest (kcal/mol)
1: C1-C2-C3-C4 -114°; C3-C4-C5-C6 -99°; C4-C5-C6-C7 64°; C5-C6-C7-C8 89°; C14-C15-N16-C17 -75° | 0.00
2: C1-C2-C3-C4 -123°; C3-C4-C5-C6 -84°; C4-C5-C6-C7 -58°; C5-C6-C7-C8 88°; C14-C15-N16-C17 -66° | 1.41
3: C1-C2-C3-C4 51°; C3-C4-C5-C6 -111°; C4-C5-C6-C7 64°; C5-C6-C7-C8 -73°; C14-C15-N16-C17 -110° | 1.49
4: C1-C2-C3-C4 -46°; C3-C4-C5-C6 99°; C4-C5-C6-C7 -179°; C5-C6-C7-C8 66°; C14-C15-N16-C17 109° | 1.94
5: C1-C2-C3-C4 -43°; C3-C4-C5-C6 98°; C4-C5-C6-C7 -175°; C5-C6-C7-C8 -180°; C14-C15-N16-C17 108° | 2.21